# Bond dissociation enthalpies, computed (gas phase, 298.15 K, from a machine-learned potential, ±1.8 kJ/mol)

## N#CCCC(=N)N

{"bond": "C-C", "radicals_formed": "[CH2]C#N + [CH2]C(=N)N", "bond_dissociation_enthalpy_kj_per_mol": 321}
{"bond": "C-C", "radicals_formed": "[CH2]CC#N + N=[C]N", "bond_dissociation_enthalpy_kj_per_mol": 381}
{"bond": "C-H", "radicals_formed": "N#C[CH]CC(=N)N + [H]", "bond_dissociation_enthalpy_kj_per_mol": 392}
{"bond": "C-H", "radicals_formed": "N#CC[CH]C(=N)N + [H]", "bond_dissociation_enthalpy_kj_per_mol": 394}
{"bond": "C-N", "radicals_formed": "N#CCC[C]=N + [NH2]", "bond_dissociation_enthalpy_kj_per_mol": 405}
{"bond": "N-H", "radicals_formed": "[N]=C(N)CCC#N + [H]", "bond_dissociation_enthalpy_kj_per_mol": 405}
{"bond": "N-H", "radicals_formed": "N#CCCC([NH])=N + [H]", "bond_dissociation_enthalpy_kj_per_mol": 424}
{"bond": "C-C", "radicals_formed": "[C]#N + [CH2]CC(=N)N", "bond_dissociation_enthalpy_kj_per_mol": 507}

## N=C(N)CB(O)O

{"bond": "C-C", "radicals_formed": "N=[C]N + [CH2]B(O)O", "bond_dissociation_enthalpy_kj_per_mol": 373}
{"bond": "C-H", "radicals_formed": "N=C(N)[CH]B(O)O + [H]", "bond_dissociation_enthalpy_kj_per_mol": 388}
{"bond": "C-N", "radicals_formed": "N=[C]CB(O)O + [NH2]", "bond_dissociation_enthalpy_kj_per_mol": 398}
{"bond": "N-H", "radicals_formed": "[N]=C(N)CB(O)O + [H]", "bond_dissociation_enthalpy_kj_per_mol": 400}
{"bond": "N-H", "radicals_formed": "[NH]C(=N)CB(O)O + [H]", "bond_dissociation_enthalpy_kj_per_mol": 416}
{"bond": "C-B", "radicals_formed": "[CH2]C(=N)N + O[B]O", "bond_dissociation_enthalpy_kj_per_mol": 421}
{"bond": "O-H", "radicals_formed": "N=C(N)CB([O])O + [H]", "bond_dissociation_enthalpy_kj_per_mol": 487}
{"bond": "B-O", "radicals_formed": "N=C(N)C[B]O + [OH]", "bond_dissociation_enthalpy_kj_per_mol": 632}